**Geometry and vibrations, computed (isolated molecules, Å, at the energy minimum)**

Cc1cccc(NC(=O)Nc2nnncc2N)c1, C11H12N6O:

Frequencies (harmonic, cm-1): 23, 25, 33, 72, 77, 96, 164, 170, 194, 209, 259, 294, 313, 322, 351, 406, 429, 444, 458, 524, 536, 571, 582, 589, 623, 674, 688, 701, 714, 746, 767, 791, 799, 803, 843, 894, 921, 924, 939, 966, 986, 1014, 1028, 1038, 1065, 1067, 1116, 1123, 1134, 1188, 1193, 1236, 1284, 1296, 1318, 1330, 1354, 1367, 1417, 1463, 1471, 1496, 1497, 1506, 1527, 1611, 1613, 1627, 1652, 1671, 1679, 1783, 3040, 3107, 3130, 3175, 3182, 3183, 3202, 3237, 3421, 3542, 3615, 3644
Zero-point energy: 613.4 kJ/mol
Entropy at 298.15 K (vibrations below 60 cm^-1 counted as 60): 534.0 J/(mol K)
Rotational constants (GHz): 1.070, 0.196, 0.166

30
Cc1cccc(NC(=O)Nc2nnncc2N)c1 C11H12N6O
C 1.813 -2.318 -4.031
C 0.710 -2.139 -3.025
C -0.465 -2.880 -3.118
C -1.490 -2.683 -2.199
C -1.351 -1.750 -1.184
C -0.174 -1.005 -1.084
N -0.112 -0.086 -0.020
C 0.885 0.782 0.248
O 1.920 0.937 -0.367
N 0.686 1.586 1.399
C -0.386 1.727 2.245
N -1.497 1.034 2.039
N -2.562 1.181 2.828
N -2.548 2.030 3.815
C -1.428 2.728 4.080
C -0.276 2.605 3.343
N 0.889 3.320 3.571
C 0.856 -1.201 -2.002
H 2.789 -2.180 -3.570
H 1.721 -1.588 -4.835
H 1.779 -3.310 -4.477
H -0.577 -3.611 -3.907
H -2.402 -3.259 -2.271
H -2.146 -1.596 -0.466
H -0.927 -0.012 0.582
H 1.406 2.287 1.461
H -1.486 3.393 4.931
H 1.735 2.774 3.504
H 0.877 3.857 4.424
H 1.762 -0.623 -1.917

Cc1cccc(N[C@H](/C=N/c2ccnnc2)c2ncncn2)c1, C16H15N7:

Frequencies (harmonic, cm-1): 20, 23, 28, 33, 40, 49, 66, 99, 107, 142, 184, 216, 221, 236, 247, 287, 317, 348, 367, 386, 388, 446, 464, 508, 523, 536, 549, 576, 602, 627, 652, 678, 695, 704, 708, 765, 779, 789, 810, 853, 869, 874, 895, 916, 946, 957, 978, 986, 988, 1000, 1005, 1010, 1013, 1025, 1046, 1063, 1066, 1108, 1116, 1124, 1154, 1178, 1184, 1185, 1196, 1214, 1255, 1266, 1278, 1294, 1309, 1313, 1344, 1354, 1362, 1375, 1399, 1417, 1425, 1444, 1471, 1479, 1495, 1499, 1533, 1545, 1594, 1595, 1609, 1617, 1641, 1663, 1716, 2990, 3039, 3047, 3106, 3127, 3157, 3178, 3187, 3193, 3195, 3196, 3198, 3202, 3207, 3565
Zero-point energy: 777.8 kJ/mol
Entropy at 298.15 K (vibrations below 60 cm^-1 counted as 60): 613.3 J/(mol K)
Rotational constants (GHz): 0.244, 0.188, 0.112

38
Cc1cccc(N[C@H](/C=N/c2ccnnc2)c2ncncn2)c1 C16H15N7
C 2.471 -3.438 3.420
C 1.584 -2.928 2.319
C 1.160 -3.784 1.297
C 0.369 -3.295 0.271
C -0.019 -1.957 0.232
C 0.395 -1.097 1.249
N 0.070 0.263 1.267
C -0.978 0.772 0.423
C -0.431 1.067 -0.951
N -0.899 0.492 -1.980
C -0.277 0.752 -3.211
C 1.072 0.575 -3.439
C 1.528 0.836 -4.730
N 0.752 1.241 -5.730
N -0.555 1.404 -5.507
C -1.052 1.157 -4.304
C -1.559 2.035 1.019
N -2.301 2.788 0.205
C -2.825 3.867 0.776
N -2.666 4.234 2.048
C -1.899 3.412 2.755
N -1.316 2.303 2.299
C 1.197 -1.597 2.283
H 2.480 -2.756 4.268
H 3.497 -3.547 3.067
H 2.139 -4.414 3.769
H 1.451 -4.825 1.314
H 0.039 -3.959 -0.517
H -0.632 -1.602 -0.584
H 0.054 0.677 2.187
H -1.809 0.064 0.301
H 0.407 1.770 -0.992
H 1.738 0.229 -2.661
H 2.573 0.717 -4.984
H -2.119 1.298 -4.191
H -3.433 4.507 0.151
H -1.728 3.664 3.793
H 1.521 -0.923 3.067

Cc1cccc(N[C@H](/C=N\c2ccnnc2)c2ncncn2)c1, C16H15N7:

Frequencies (harmonic, cm-1): 30, 38, 44, 58, 65, 75, 84, 91, 97, 179, 195, 202, 222, 238, 253, 283, 339, 347, 368, 385, 445, 457, 478, 514, 522, 524, 554, 574, 585, 619, 670, 692, 703, 704, 758, 772, 778, 787, 803, 840, 856, 867, 879, 882, 916, 939, 954, 971, 979, 985, 992, 1010, 1012, 1014, 1031, 1047, 1064, 1065, 1108, 1117, 1152, 1182, 1185, 1189, 1193, 1226, 1240, 1242, 1300, 1306, 1310, 1320, 1351, 1353, 1359, 1384, 1417, 1418, 1425, 1445, 1470, 1480, 1493, 1502, 1535, 1553, 1584, 1598, 1607, 1613, 1640, 1661, 1732, 3034, 3035, 3100, 3103, 3128, 3158, 3174, 3176, 3188, 3188, 3196, 3199, 3200, 3215, 3598
Zero-point energy: 778.9 kJ/mol
Entropy at 298.15 K (vibrations below 60 cm^-1 counted as 60): 602.3 J/(mol K)
Rotational constants (GHz): 0.512, 0.184, 0.169

38
Cc1cccc(N[C@H](/C=N\c2ccnnc2)c2ncncn2)c1 C16H15N7
C 1.822 3.212 -2.276
C 1.936 1.850 -1.654
C 2.767 0.870 -2.202
C 2.810 -0.398 -1.637
C 2.026 -0.719 -0.535
C 1.192 0.255 0.020
N 0.376 -0.002 1.115
C 0.055 -1.330 1.527
C -0.673 -2.257 0.541
N -1.230 -2.029 -0.574
C -1.355 -0.776 -1.181
C -0.804 -0.539 -2.425
C -1.026 0.715 -2.983
N -1.742 1.679 -2.408
N -2.312 1.431 -1.226
C -2.139 0.252 -0.643
C -0.813 -1.293 2.763
N -1.579 -0.221 2.950
C -2.340 -0.267 4.042
N -2.393 -1.273 4.910
C -1.596 -2.296 4.604
N -0.785 -2.368 3.552
C 1.168 1.534 -0.542
H 0.866 3.312 -2.794
H 1.864 3.994 -1.519
H 2.622 3.385 -2.994
H 3.373 1.102 -3.067
H 3.456 -1.154 -2.062
H 2.064 -1.718 -0.125
H -0.352 0.671 1.290
H 0.961 -1.873 1.810
H -0.702 -3.288 0.891
H -0.203 -1.284 -2.925
H -0.602 0.974 -3.943
H -2.639 0.122 0.309
H -2.973 0.589 4.235
H -1.606 -3.145 5.274
H 0.504 2.281 -0.120

Cc1cccc(O)c1[C@H](O)[C@]1(CN)CC[C@@H]2CSC[C@@H]2C1, C17H25NO2S:

Frequencies (harmonic, cm-1): 28, 53, 65, 75, 94, 127, 130, 156, 172, 203, 210, 224, 238, 255, 285, 298, 305, 328, 336, 356, 361, 373, 393, 404, 431, 477, 493, 523, 536, 548, 569, 576, 587, 623, 653, 719, 724, 741, 755, 764, 785, 795, 799, 831, 844, 864, 876, 896, 899, 921, 940, 960, 973, 978, 988, 1003, 1024, 1040, 1054, 1060, 1068, 1075, 1096, 1106, 1114, 1126, 1150, 1172, 1177, 1181, 1196, 1208, 1220, 1242, 1248, 1260, 1266, 1283, 1298, 1304, 1307, 1330, 1341, 1358, 1363, 1370, 1384, 1392, 1394, 1395, 1397, 1414, 1421, 1426, 1480, 1488, 1491, 1494, 1497, 1504, 1509, 1511, 1520, 1529, 1629, 1653, 1663, 3009, 3025, 3036, 3039, 3042, 3048, 3050, 3061, 3065, 3066, 3070, 3083, 3084, 3102, 3113, 3114, 3117, 3127, 3179, 3196, 3211, 3535, 3614, 3633, 3825
Zero-point energy: 1054.0 kJ/mol
Entropy at 298.15 K (vibrations below 60 cm^-1 counted as 60): 595.2 J/(mol K)
Rotational constants (GHz): 0.590, 0.174, 0.161

46
Cc1cccc(O)c1[C@H](O)[C@]1(CN)CC[C@@H]2CSC[C@@H]2C1 C17H25NO2S
C -0.814 -2.960 -0.884
C -1.011 -1.942 -1.980
C -0.932 -2.407 -3.294
C -1.113 -1.552 -4.372
C -1.413 -0.220 -4.150
C -1.503 0.256 -2.847
O -1.806 1.577 -2.713
C -1.260 -0.577 -1.738
C -1.331 -0.016 -0.327
O -2.404 0.944 -0.215
C -0.064 0.649 0.268
C 0.365 1.959 -0.441
N 1.066 1.896 -1.712
C 1.066 -0.384 0.262
C 2.293 0.070 1.048
C 1.952 0.424 2.495
C 1.564 -0.795 3.338
S 0.554 -0.188 4.727
C 0.423 1.505 4.060
C 0.793 1.421 2.583
C -0.404 0.991 1.734
H -1.447 -2.780 -0.017
H 0.219 -2.979 -0.538
H -1.050 -3.951 -1.265
H -0.733 -3.456 -3.466
H -1.045 -1.930 -5.382
H -1.594 0.470 -4.961
H -2.087 1.717 -1.795
H -1.559 -0.842 0.350
H -3.232 0.472 -0.341
H 1.012 2.499 0.249
H -0.512 2.593 -0.567
H 0.456 1.608 -2.461
H 1.848 1.259 -1.678
H 1.344 -0.633 -0.764
H 0.686 -1.307 0.705
H 3.051 -0.716 1.027
H 2.742 0.944 0.569
H 2.824 0.883 2.967
H 2.444 -1.305 3.724
H 0.976 -1.512 2.767
H -0.594 1.863 4.211
H 1.109 2.156 4.599
H 1.139 2.404 2.259
H -1.158 1.779 1.759
H -0.861 0.112 2.204